Bond strengths (computed, isolated molecules, 298.15 K, some bonds left out, ±2 kJ/mol)

**CC(=O)CCCc1ccc(C#N)cc1**

{"bond": "C-C", "radicals_formed": "methyl radical ([CH3]) + N#Cc1ccc(CCC[C]=O)cc1", "bond_dissociation_enthalpy_kj_per_mol": 356}
{"bond": "C-C", "radicals_formed": "acetyl radical (C[C]=O) + [CH2]CCc1ccc(C#N)cc1", "bond_dissociation_enthalpy_kj_per_mol": 354}
{"bond": "C-C", "radicals_formed": "[CH2]C(C)=O + [CH2]Cc1ccc(C#N)cc1", "bond_dissociation_enthalpy_kj_per_mol": 357}
{"bond": "C-C", "radicals_formed": "[CH2]CC(C)=O + [CH2]c1ccc(C#N)cc1", "bond_dissociation_enthalpy_kj_per_mol": 325}
{"bond": "C-C", "radicals_formed": "[CH2]CCC(C)=O + N#Cc1cc[c]cc1", "bond_dissociation_enthalpy_kj_per_mol": 438}
{"bond": "C-C", "radicals_formed": "CC(=O)CCCc1cc[c]cc1 + [C]#N", "bond_dissociation_enthalpy_kj_per_mol": 562}
{"bond": "C-H", "radicals_formed": "[CH2]C(=O)CCCc1ccc(C#N)cc1 + hydrogen atom ([H])", "bond_dissociation_enthalpy_kj_per_mol": 403}
{"bond": "C-H", "radicals_formed": "CC(=O)[CH]CCc1ccc(C#N)cc1 + hydrogen atom ([H])", "bond_dissociation_enthalpy_kj_per_mol": 387}
{"bond": "C-H", "radicals_formed": "CC(=O)C[CH]Cc1ccc(C#N)cc1 + hydrogen atom ([H])", "bond_dissociation_enthalpy_kj_per_mol": 415}
{"bond": "C-H", "radicals_formed": "CC(=O)CC[CH]c1ccc(C#N)cc1 + hydrogen atom ([H])", "bond_dissociation_enthalpy_kj_per_mol": 369}
{"bond": "C-H", "radicals_formed": "CC(=O)CCCc1[c]cc(C#N)cc1 + hydrogen atom ([H])", "bond_dissociation_enthalpy_kj_per_mol": 474}
{"bond": "C-H", "radicals_formed": "CC(=O)CCCc1c[c]c(C#N)cc1 + hydrogen atom ([H])", "bond_dissociation_enthalpy_kj_per_mol": 478}

**CN(C)COC(=O)C(O)S(C)(=O)=O**

{"bond": "C-N", "radicals_formed": "methyl radical ([CH3]) + C[N]COC(=O)C(O)S(C)(=O)=O", "bond_dissociation_enthalpy_kj_per_mol": 350}
{"bond": "C-N", "radicals_formed": "C[N]C + [CH2]OC(=O)C(O)S(C)(=O)=O", "bond_dissociation_enthalpy_kj_per_mol": 367}
{"bond": "C-O", "radicals_formed": "[CH2]N(C)C + CS(=O)(=O)C(O)C([O])=O", "bond_dissociation_enthalpy_kj_per_mol": 390}
{"bond": "C-O", "radicals_formed": "CN(C)C[O] + CS(=O)(=O)C(O)[C]=O", "bond_dissociation_enthalpy_kj_per_mol": 441}
{"bond": "C-C", "radicals_formed": "CN(C)CO[C]=O + CS(=O)(=O)[CH]O", "bond_dissociation_enthalpy_kj_per_mol": 356}
{"bond": "C-O", "radicals_formed": "CN(C)COC(=O)[CH]S(C)(=O)=O + hydroxyl radical ([OH])", "bond_dissociation_enthalpy_kj_per_mol": 402}
{"bond": "C-S", "radicals_formed": "CN(C)COC(=O)[CH]O + C[S](=O)=O", "bond_dissociation_enthalpy_kj_per_mol": 234}
{"bond": "C-S", "radicals_formed": "CN(C)COC(=O)C(O)[S](=O)=O + methyl radical ([CH3])", "bond_dissociation_enthalpy_kj_per_mol": 298}
{"bond": "C-H", "radicals_formed": "[CH2]N(C)COC(=O)C(O)S(C)(=O)=O + hydrogen atom ([H])", "bond_dissociation_enthalpy_kj_per_mol": 405}
{"bond": "C-H", "radicals_formed": "CN(C)[CH]OC(=O)C(O)S(C)(=O)=O + hydrogen atom ([H])", "bond_dissociation_enthalpy_kj_per_mol": 411}
{"bond": "C-H", "radicals_formed": "CN(C)COC(=O)[C](O)S(C)(=O)=O + hydrogen atom ([H])", "bond_dissociation_enthalpy_kj_per_mol": 383}
{"bond": "C-H", "radicals_formed": "[CH2]S(=O)(=O)C(O)C(=O)OCN(C)C + hydrogen atom ([H])", "bond_dissociation_enthalpy_kj_per_mol": 438}

**FC1CCCC(Cc2ccccc2)C1**

{"bond": "C-F", "radicals_formed": "fluorine atom ([F]) + [CH]1CCCC(Cc2ccccc2)C1", "bond_dissociation_enthalpy_kj_per_mol": 483}
{"bond": "C-C", "radicals_formed": "FC1C[CH]CCC1 + benzyl radical ([CH2]c1ccccc1)", "bond_dissociation_enthalpy_kj_per_mol": 323}
{"bond": "C-C", "radicals_formed": "[CH2]C1CCCC(F)C1 + phenyl radical ([c]1ccccc1)", "bond_dissociation_enthalpy_kj_per_mol": 433}
{"bond": "C-H", "radicals_formed": "F[C]1CCCC(Cc2ccccc2)C1 + hydrogen atom ([H])", "bond_dissociation_enthalpy_kj_per_mol": 411}
{"bond": "C-H", "radicals_formed": "FC1[CH]CCC(Cc2ccccc2)C1 + hydrogen atom ([H])", "bond_dissociation_enthalpy_kj_per_mol": 419}
{"bond": "C-H", "radicals_formed": "FC1C[CH]CC(Cc2ccccc2)C1 + hydrogen atom ([H])", "bond_dissociation_enthalpy_kj_per_mol": 414}
{"bond": "C-H", "radicals_formed": "FC1CC[CH]C(Cc2ccccc2)C1 + hydrogen atom ([H])", "bond_dissociation_enthalpy_kj_per_mol": 417}
{"bond": "C-H", "radicals_formed": "FC1CCC[C](Cc2ccccc2)C1 + hydrogen atom ([H])", "bond_dissociation_enthalpy_kj_per_mol": 407}
{"bond": "C-H", "radicals_formed": "FC1CCCC([CH]c2ccccc2)C1 + hydrogen atom ([H])", "bond_dissociation_enthalpy_kj_per_mol": 376}
{"bond": "C-H", "radicals_formed": "FC1CCCC(Cc2[c]cccc2)C1 + hydrogen atom ([H])", "bond_dissociation_enthalpy_kj_per_mol": 471}
{"bond": "C-H", "radicals_formed": "FC1CCCC(Cc2c[c]ccc2)C1 + hydrogen atom ([H])", "bond_dissociation_enthalpy_kj_per_mol": 471}
{"bond": "C-H", "radicals_formed": "FC1CCCC(Cc2cc[c]cc2)C1 + hydrogen atom ([H])", "bond_dissociation_enthalpy_kj_per_mol": 472}
{"bond": "C-H", "radicals_formed": "FC1[CH]C(Cc2ccccc2)CCC1 + hydrogen atom ([H])", "bond_dissociation_enthalpy_kj_per_mol": 420}

**O=C1CC(C2CC2)CCN1c1ccccc1**

{"bond": "C-C", "radicals_formed": "O=C1C[CH]CCN1c1ccccc1 + [CH]1CC1", "bond_dissociation_enthalpy_kj_per_mol": 407}
{"bond": "C-N", "radicals_formed": "O=C1CC(C2CC2)CC[N]1 + phenyl radical ([c]1ccccc1)", "bond_dissociation_enthalpy_kj_per_mol": 436}
{"bond": "C-H", "radicals_formed": "O=C1[CH]C(C2CC2)CCN1c1ccccc1 + hydrogen atom ([H])", "bond_dissociation_enthalpy_kj_per_mol": 390}
{"bond": "C-H", "radicals_formed": "O=C1C[C](C2CC2)CCN1c1ccccc1 + hydrogen atom ([H])", "bond_dissociation_enthalpy_kj_per_mol": 399}
{"bond": "C-H", "radicals_formed": "O=C1CC([C]2CC2)CCN1c1ccccc1 + hydrogen atom ([H])", "bond_dissociation_enthalpy_kj_per_mol": 447}
{"bond": "C-H", "radicals_formed": "O=C1CC(C2[CH]C2)CCN1c1ccccc1 + hydrogen atom ([H])", "bond_dissociation_enthalpy_kj_per_mol": 455}
{"bond": "C-H", "radicals_formed": "O=C1CC(C2CC2)[CH]CN1c1ccccc1 + hydrogen atom ([H])", "bond_dissociation_enthalpy_kj_per_mol": 415}
{"bond": "C-H", "radicals_formed": "O=C1CC(C2CC2)C[CH]N1c1ccccc1 + hydrogen atom ([H])", "bond_dissociation_enthalpy_kj_per_mol": 380}
{"bond": "C-H", "radicals_formed": "O=C1CC(C2CC2)CCN1c1[c]cccc1 + hydrogen atom ([H])", "bond_dissociation_enthalpy_kj_per_mol": 468}
{"bond": "C-H", "radicals_formed": "O=C1CC(C2CC2)CCN1c1c[c]ccc1 + hydrogen atom ([H])", "bond_dissociation_enthalpy_kj_per_mol": 471}
{"bond": "C-H", "radicals_formed": "O=C1CC(C2CC2)CCN1c1cc[c]cc1 + hydrogen atom ([H])", "bond_dissociation_enthalpy_kj_per_mol": 474}